## Conformers, computed (isolated molecules, atoms numbered as in the SMILES, hydrogens last, from a machine-learned potential, ±0.004 eV)

### CP(C)[C@@H]1CCC=C1C(F)(F)F

{"conformer": "1", "shape": "C1-P2-C4-C5 -70°; C7-C8-C9-F10 24°", "energy_above_the_lowest_ev": 0.000}
{"conformer": "2", "shape": "C1-P2-C4-C5 -172°; C7-C8-C9-F10 24°", "energy_above_the_lowest_ev": 0.019}

### CP(C)[C@@H]1CCC=C1C=O

{"conformer": "1", "shape": "C1-P2-C4-C5 179°; C7-C8-C9-O10 174°", "energy_above_the_lowest_ev": 0.000}
{"conformer": "2", "shape": "C1-P2-C4-C5 61°; C7-C8-C9-O10 170°", "energy_above_the_lowest_ev": 0.023}
{"conformer": "3", "shape": "C1-P2-C4-C5 -64°; C7-C8-C9-O10 172°", "energy_above_the_lowest_ev": 0.066}
{"conformer": "4", "shape": "C1-P2-C4-C5 -62°; C7-C8-C9-O10 1°", "energy_above_the_lowest_ev": 0.127}
{"conformer": "5", "shape": "C1-P2-C4-C5 178°; C7-C8-C9-O10 -7°", "energy_above_the_lowest_ev": 0.133}

### CP(C)[C@@H]1CCC=C1F

{"conformer": "1", "shape": "C1-P2-C4-C5 167°", "energy_above_the_lowest_ev": 0.000}
{"conformer": "2", "shape": "C1-P2-C4-C5 -180°", "energy_above_the_lowest_ev": 0.004}
{"conformer": "3", "shape": "C1-P2-C4-C5 -61°", "energy_above_the_lowest_ev": 0.042}

### CP(C)[C@@H]1CCC=C1c1ccc(F)cc1

{"conformer": "1", "shape": "C1-P2-C4-C5 -178°; C7-C8-C9-C10 144°", "energy_above_the_lowest_ev": 0.000}
{"conformer": "2", "shape": "C1-P2-C4-C5 169°; C7-C8-C9-C10 145°", "energy_above_the_lowest_ev": 0.013}
{"conformer": "3", "shape": "C1-P2-C4-C5 44°; C7-C8-C9-C10 159°", "energy_above_the_lowest_ev": 0.016}

### CP(C)[C@@H]1CCC=C1c1ccccc1

{"conformer": "1", "shape": "C1-P2-C4-C5 -179°; C7-C8-C9-C10 144°", "energy_above_the_lowest_ev": 0.000}
{"conformer": "2", "shape": "C1-P2-C4-C5 68°; C7-C8-C9-C10 -35°", "energy_above_the_lowest_ev": 0.011}
{"conformer": "3", "shape": "C1-P2-C4-C5 -58°; C7-C8-C9-C10 156°", "energy_above_the_lowest_ev": 0.025}

### CS(=O)(=O)C1=CCC[C@@H]1C(F)F

{"conformer": "1", "shape": "C1-S2-C5-C6 -111°; C8-C9-C10-F11 -49°", "energy_above_the_lowest_ev": 0.000}
{"conformer": "2", "shape": "C1-S2-C5-C6 98°; C8-C9-C10-F11 57°", "energy_above_the_lowest_ev": 0.020}
{"conformer": "3", "shape": "C1-S2-C5-C6 100°; C8-C9-C10-F11 -179°", "energy_above_the_lowest_ev": 0.051}
{"conformer": "4", "shape": "C1-S2-C5-C6 113°; C8-C9-C10-F11 -68°", "energy_above_the_lowest_ev": 0.091}